# Computed enthalpies of isomers (isolated molecules, 298.15 K, machine-learned potential, ±1.1 kJ/mol)

## C9H16O2

isomer	relative enthalpy (kJ/mol)
CO[C@@]12CCCC[C@@H]1OCC2	0.0
CO[C@@]12CCCC[C@H]1OCC2	11.7

## C19H29NOS

isomer	relative enthalpy (kJ/mol)
O[C@@H](c1ccccc1)[C@@]1(CCCC2CCCCC2)CNCS1	0.0
O[C@@H](c1ccccc1)[C@]1(CCCC2CCCCC2)CNCS1	1.8